Calculated conformers (isolated molecules, atoms numbered as in the SMILES, hydrogens last, from a machine-learned potential, ±0.4 kJ/mol):

**NC/C=C\[C@H](C=O)c1cccs1**

conformer,shape,ΔE (kJ/mol)
1,H13-N1-C2-C3 57°; N1-C2-C3-C4 -99°; C3-C4-C5-C6 -170°; C4-C5-C6-O7 2°; C4-C5-C8-C9 -129°,0.00
2,H13-N1-C2-C3 61°; N1-C2-C3-C4 109°; C3-C4-C5-C6 -74°; C4-C5-C6-O7 19°; C4-C5-C8-C9 -123°,0.81
3,H13-N1-C2-C3 57°; N1-C2-C3-C4 -110°; C3-C4-C5-C6 -148°; C4-C5-C6-O7 -8°; C4-C5-C8-C9 80°,1.68
4,H13-N1-C2-C3 174°; N1-C2-C3-C4 26°; C3-C4-C5-C6 -93°; C4-C5-C6-O7 22°; C4-C5-C8-C9 -121°,3.60
5,H13-N1-C2-C3 -59°; N1-C2-C3-C4 -25°; C3-C4-C5-C6 -136°; C4-C5-C6-O7 1°; C4-C5-C8-C9 -127°,4.03

**CC(C)(C)C/C(S)=N/O**

conformer,shape,ΔE (kJ/mol)
1,C1-C2-C5-C6 62°; C2-C5-C6-S7 -89°; C5-C6-S7-H21 -178°; C6-N8-O9-H22 -178°,0.00
2,C1-C2-C5-C6 -70°; C2-C5-C6-S7 82°; C5-C6-S7-H21 176°; C6-N8-O9-H22 178°,0.18
3,C1-C2-C5-C6 -177°; C2-C5-C6-S7 -86°; C5-C6-S7-H21 0°; C6-N8-O9-H22 -177°,3.20

**CC(C)(C)C/C(S)=N\O**

conformer,shape,ΔE (kJ/mol)
1,C1-C2-C5-C6 -64°; C2-C5-C6-S7 89°; C5-C6-S7-H21 177°; C6-N8-O9-H22 -176°,0.00
2,C1-C2-C5-C6 -58°; C2-C5-C6-S7 -90°; C5-C6-S7-H21 7°; C6-N8-O9-H22 177°,4.56

**NCc1nc(O)n(B(O)O)c1Nc1cncc(NOC=O)c1**

conformer,shape,ΔE (kJ/mol)
1,H23-N1-C2-C3 170°; N1-C2-C3-N4 138°; N4-C5-O6-H27 -179°; C5-N7-B8-O9 10°; N7-B8-O9-H28 -179°; hydrogen bond O6-H···O9 1.90 Å; hydrogen bond N18-H···O21 2.03 Å,0.00
2,H23-N1-C2-C3 -171°; N1-C2-C3-N4 -136°; N4-C5-O6-H27 178°; C5-N7-B8-O9 -10°; N7-B8-O9-H28 178°; hydrogen bond O6-H···O9 1.90 Å; hydrogen bond N18-H···O21 2.06 Å,1.80
3,H23-N1-C2-C3 56°; N1-C2-C3-N4 -57°; N4-C5-O6-H27 180°; C5-N7-B8-O9 -2°; N7-B8-O9-H28 -180°; hydrogen bond O6-H···O9 1.88 Å; hydrogen bond N18-H···O21 2.03 Å,5.23
4,H23-N1-C2-C3 -57°; N1-C2-C3-N4 57°; N4-C5-O6-H27 180°; C5-N7-B8-O9 -178°; N7-B8-O9-H28 0°; hydrogen bond O6-H···O10 1.88 Å; hydrogen bond N18-H···O21 2.04 Å,9.28
5,H23-N1-C2-C3 54°; N1-C2-C3-N4 -60°; N4-C5-O6-H27 0°; C5-N7-B8-O9 -18°; N7-B8-O9-H28 176°,48.71

**CP(C)[C@H]1CC[C@H]2CCC[C@H]2N1**

conformer,shape,ΔE (kJ/mol)
1,C1-P2-C4-C5 -71°; P2 on C4 equatorial; C8 on C7 axial; C10 on C11 equatorial,0.00
2,C1-P2-C4-C5 60°; P2 on C4 equatorial; C8 on C7 axial; C10 on C11 equatorial,0.54
3,C1-P2-C4-C5 175°; P2 on C4 equatorial; C8 on C7 axial; C10 on C11 equatorial,2.11
4,C1-P2-C4-C5 163°; P2 on C4 equatorial; C8 on C7 axial; C10 on C11 equatorial,2.86
5,C1-P2-C4-C5 177°; P2 on C4 equatorial; C8 on C7 axial; C10 on C11 equatorial,5.24

**CP(C)[C@H]1CC[C@H]2CCC[C@@H]2N1**

conformer,shape,ΔE (kJ/mol)
1,C1-P2-C4-C5 174°; P2 on C4 axial; C8 on C7 equatorial; C10 on C11 equatorial,0.00
2,C1-P2-C4-C5 76°; P2 on C4 axial; C8 on C7 equatorial; C10 on C11 equatorial,9.74
3,C1-P2-C4-C5 -94°; P2 on C4 axial; C8 on C7 equatorial; C10 on C11 equatorial,13.99
4,C1-P2-C4-C5 66°,19.72
5,C1-P2-C4-C5 -69°,19.87